Calculated forces (kcal/mol/Å, ±0.2) and positions (Å), distorted molecules. Atoms in the order of the SMILES, hydrogens last

**C#C/C=C/C=N/[S@@](C)=O**

Energy above the relaxed shape: 22.5 kcal/mol

atom Fx Fy Fz x y z
C1 0.0 -1.4 0.9 1.191 3.573 -2.860
C2 -0.3 1.6 -0.9 1.166 2.559 -2.204
C3 -0.6 1.0 0.3 1.161 1.354 -1.453
C4 5.9 -4.6 -4.4 0.358 1.142 -0.393
C5 49.1 -58.3 -17.8 0.404 -0.115 0.328
N6 12.0 -0.5 -14.5 -0.373 -0.324 1.326
S7 1.0 -4.7 2.6 -0.144 -1.828 2.092
C8 0.2 -0.7 -0.1 -1.838 -2.347 1.824
O9 -0.5 -1.8 1.3 0.700 -2.716 1.274
H10 0.0 0.3 -0.1 1.206 4.468 -3.432
H11 -0.1 -0.6 0.6 1.848 0.577 -1.764
H12 -0.5 -0.2 0.8 -0.340 1.895 -0.056
H13 -66.3 69.5 31.5 1.322 -1.110 -0.102
H14 0.0 0.1 -0.1 -2.002 -2.410 0.750
H15 0.1 0.5 -0.2 -1.943 -3.325 2.287
H16 0.2 0.1 0.0 -2.507 -1.624 2.284

**C=CCc1cccc(/C=C\CN)c1**

Energy above the relaxed shape: 9.4 kcal/mol

atom Fx Fy Fz x y z
C1 -79.1 -52.6 4.0 -1.008 1.321 2.376
C2 46.1 45.6 2.7 -2.087 0.448 2.294
C3 3.5 27.4 -36.5 -2.079 -0.908 1.654
C4 -0.7 -8.2 0.5 -0.762 -1.258 1.017
C5 7.6 -9.8 23.5 0.144 -2.062 1.695
C6 17.5 -2.0 -30.9 1.374 -2.382 1.146
C7 -17.0 -5.9 17.7 1.708 -1.904 -0.138
C8 8.2 8.7 1.0 0.814 -1.094 -0.836
C9 -19.4 23.3 -7.9 1.221 -0.544 -2.135
C10 12.4 -12.4 -0.4 0.934 0.665 -2.672
C11 -33.7 27.8 5.6 0.291 1.776 -1.937
N12 -2.0 -35.4 -6.6 0.930 3.058 -2.340
C13 -22.7 17.9 1.2 -0.410 -0.801 -0.252
H14 1.5 11.6 2.2 -1.114 2.245 2.895
H15 32.8 -2.5 -10.3 -0.099 0.992 1.983
H16 -3.5 1.6 4.9 -3.043 0.768 2.676
H17 -6.9 -22.1 17.7 -2.360 -1.622 2.379
H18 6.5 -2.9 9.8 -2.862 -0.900 0.866
H19 -4.7 7.0 -11.9 -0.062 -2.458 2.700
H20 -7.2 6.1 2.3 2.083 -3.050 1.637
H21 13.7 -4.8 1.2 2.616 -2.161 -0.637
H22 16.1 -20.7 -14.1 1.762 -1.193 -2.762
H23 -6.2 -6.8 22.7 1.273 0.912 -3.706
H24 13.9 -7.3 3.6 -0.776 1.899 -2.248
H25 7.9 3.1 -21.8 0.242 1.595 -0.827
H26 22.0 4.9 3.7 1.855 3.020 -1.979
H27 -14.1 18.7 11.7 0.490 3.820 -1.893
H28 7.5 -10.4 4.4 -1.121 -0.151 -0.782

**C=C[C@@H](O/C=C\SC)C(=O)O**

Energy above the relaxed shape: 124.1 kcal/mol

atom Fx Fy Fz x y z
C1 31.3 -58.5 -44.7 0.339 -0.111 3.359
C2 28.6 6.2 -26.9 0.307 0.988 2.657
C3 -30.0 -98.9 0.8 0.606 1.126 1.210
O4 48.2 105.8 -86.9 0.589 -0.401 0.756
C5 202.5 210.4 336.2 1.108 -0.171 -0.704
C6 -133.1 -269.8 -346.6 0.802 -0.913 -1.527
S7 58.1 -0.6 92.3 -0.744 -1.930 -1.398
C8 121.9 82.4 -144.4 -1.386 -1.647 -2.884
C9 -98.9 37.8 -35.8 -0.548 1.725 0.555
O10 41.3 56.8 26.0 -0.857 2.876 0.559
O11 39.6 -51.7 3.6 -1.509 0.998 -0.036
H12 -16.3 19.6 26.6 0.611 -1.039 2.778
H13 -11.9 -2.2 32.7 0.475 -0.080 4.393
H14 -10.2 63.9 37.8 0.306 1.894 3.106
H15 17.3 -8.7 12.2 1.448 1.704 0.858
H16 -81.8 -15.0 16.2 2.277 0.294 -0.788
H17 -31.5 10.2 56.5 1.354 -1.032 -2.582
H18 -7.3 -14.0 26.5 -1.474 -0.586 -3.253
H19 -53.8 -0.2 39.2 -0.532 -1.952 -3.730
H20 -87.1 -55.2 -16.2 -2.250 -2.092 -3.049
H21 -26.9 -18.2 -5.1 -1.052 0.140 -0.087